## Enthalpies of isomers (computed, gas phase, 298.15 K)

### C9H11NO (±0.2 kcal/mol)

| isomer | relative enthalpy (kcal/mol) |
| --- | --- |
| C/C=C\[C@@H](O)c1ccncc1 | 1.7 |
| C/C=C/[C@@H](O)c1ccncc1 | 0.0 |

### C11H12O2 (±0.6 kcal/mol)

| isomer | relative enthalpy (kcal/mol) |
| --- | --- |
| O=C(OC1CCC1)c1ccccc1 | 11.4 |
| C/C=C/c1cccc(OC(C)=O)c1 | 5.8 |
| O=C(O)[C@@H]1C[C@H]1Cc1ccccc1 | 4.4 |
| O=C(O)c1ccc(C2CCC2)cc1 | 3.2 |
| CC(=O)CC(=O)c1cccc(C)c1 | 0.0 |

### C12H17FN8O (±0.9 kcal/mol)

| isomer | relative enthalpy (kcal/mol) |
| --- | --- |
| NC/C(=C(\F)C1CCCC1)c1nnnn1[C@@H](O)n1cncn1 | 33.1 |
| O=C(N[C@@H]1[C@H](F)CCCN1CNc1cnc[nH]1)c1c[nH]nn1 | 0.0 |

### C6H12BNO3 (±0.2 kcal/mol)

| isomer | relative enthalpy (kcal/mol) |
| --- | --- |
| C=C[C@@H](OC/C=C/N)B(O)O | 0.2 |
| C=C[C@@H](OC/C=C\N)B(O)O | 0.0 |